Vibrations (computed, gas phase, harmonic)

C#CCCN(C)C(=O)CN, C7H12N2O:

Harmonic vibrations (cm^-1): 31, 61, 69, 94, 121, 150, 177, 198, 241, 328, 339, 359, 416, 489, 555, 596, 615, 641, 653, 784, 831, 890, 929, 958, 989, 1047, 1062, 1132, 1148, 1172, 1186, 1226, 1258, 1331, 1351, 1381, 1403, 1406, 1448, 1470, 1474, 1483, 1494, 1505, 1532, 1682, 1718, 2173, 3042, 3043, 3055, 3070, 3086, 3106, 3116, 3130, 3145, 3462, 3505, 3576
Zero-point energy: 117.1 kcal/mol
Entropy at 298.15 K (vibrations below 60 cm^-1 counted as 60): 453.0 J/(mol K)
Rotational constants (GHz): 2.254, 0.771, 0.718

NC(=O)Nc1ccc(F)c2ncc(/C=N/O)nc12, C10H8FN5O2:

Harmonic vibrations (cm^-1): 41, 52, 66, 83, 110, 147, 156, 177, 212, 242, 275, 326, 350, 365, 371, 403, 429, 438, 449, 494, 519, 541, 561, 579, 607, 611, 630, 674, 705, 736, 774, 803, 830, 836, 865, 937, 949, 964, 967, 993, 1027, 1077, 1104, 1113, 1203, 1225, 1254, 1280, 1289, 1328, 1349, 1372, 1399, 1422, 1456, 1492, 1544, 1580, 1604, 1637, 1644, 1663, 1676, 1783, 3147, 3198, 3213, 3256, 3584, 3592, 3710, 3833
Zero-point energy: 116.2 kcal/mol
Entropy at 298.15 K (vibrations below 60 cm^-1 counted as 60): 522.1 J/(mol K)
Rotational constants (GHz): 0.497, 0.291, 0.184

NC(=O)Nc1ccc(F)c2ncc(/C=N\O)nc12, C10H8FN5O2:

Harmonic vibrations (cm^-1): 22, 45, 62, 83, 100, 147, 176, 185, 230, 249, 293, 306, 356, 370, 388, 421, 444, 450, 486, 498, 518, 565, 576, 589, 609, 629, 647, 685, 714, 736, 774, 830, 831, 836, 867, 917, 924, 955, 958, 965, 999, 1075, 1105, 1114, 1195, 1225, 1269, 1287, 1327, 1332, 1343, 1364, 1392, 1411, 1434, 1483, 1541, 1575, 1589, 1637, 1643, 1664, 1692, 1783, 3193, 3213, 3251, 3256, 3584, 3593, 3711, 3838
Zero-point energy: 116.6 kcal/mol
Entropy at 298.15 K (vibrations below 60 cm^-1 counted as 60): 518.5 J/(mol K)
Rotational constants (GHz): 0.539, 0.295, 0.191